# Calculated enthalpies of isomers of C4H7ClFN (isolated molecules, 298.15 K, ±0.7 kJ/mol)

isomer: relative enthalpy (kJ/mol)
C/N=C(/Cl)CCF: 24
C/N=C(\Cl)CCF: 0